# Computed bonds broken and formed (isolated molecules, 298.15 K, bond dissociation enthalpies in kJ/mol, ±2 kJ/mol)

N#CCc1cccc(CCO)c1 + hydrogen peroxide (OO) -> N#CC(O)c1cccc(CCO)c1 + water (O): ΔH -247.5 kJ/mol
  broken: C-H in N#CCc1cccc(CCO)c1 342.0, O-O in hydrogen peroxide (OO) 209.5
  formed: C-O in N#CC(O)c1cccc(CCO)c1 302.6, H-O in water (O) 496.4